Computed electron affinities of radicals (isolated molecules, 298.15 K, ±0.5 kcal/mol):

radical: anion; electron affinity (kcal/mol)
C[C](CCC#N)C(=O)O: C[C-](CCC#N)C(=O)O; 46.0
CC(C[CH]C#N)C(=O)O: CC(C[CH-]C#N)C(=O)O; 45.2
CC(CCC#N)C([O])=O: CC(CCC#N)C(=O)[O-]; 89.1